Bond lengths and angles, calculated (isolated molecules, atoms numbered as in the SMILES, hydrogens last):

CC(C)(C)COC(=O)Cc1ccccc1:

bond,length (Å)
C1-C2,1.527
C2-C3,1.526
C2-C4,1.527
C2-C5,1.524
C5-O6,1.439
O6-C7,1.344
C7=O8,1.204
C7-C9,1.510
C9-C10,1.510
C10:C11,1.393
C11:C12,1.391
C12:C13,1.391
C13:C14,1.391
C14:C15,1.390
C15:C10,1.394

angle,value (degrees)
C1-C2-C3,109.9
C1-C2-C4,109.8
C1-C2-C5,106.8
C3-C2-C4,109.8
C3-C2-C5,110.0
C4-C2-C5,110.5
C2-C5-O6,111.2
C5-O6-C7,117.1
O6-C7-O8,125.0
O6-C7-C9,110.2
O8-C7-C9,124.8
C7-C9-C10,108.7
C9-C10-C11,120.7
C9-C10-C15,120.0

CC(C)CC(=O)OCC(=O)O:

bond,length (Å)
C1-C2,1.523
C2-C3,1.523
C2-C4,1.536
C4-C5,1.498
C5=O6,1.202
C5-O7,1.359
O7-C8,1.411
C8-C9,1.511
C9=O10,1.198
C9-O11,1.345

angle,value (degrees)
C1-C2-C3,111.0
C1-C2-C4,111.2
C3-C2-C4,109.4
C2-C4-C5,111.8
C4-C5-O6,126.7
C4-C5-O7,110.8
O6-C5-O7,122.5
C5-O7-C8,114.2
O7-C8-C9,111.0
C8-C9-O10,125.8
C8-C9-O11,110.1
O10-C9-O11,124.1

CC(C)CC(=O)OCC(N)=O:

bond,length (Å)
C1-C2,1.523
C2-C3,1.523
C2-C4,1.523
C4-C5,1.505
C5=O6,1.201
C5-O7,1.353
O7-C8,1.432
C8-C9,1.514
C9-N10,1.350
C9=O11,1.215

angle,value (degrees)
C1-C2-C3,110.9
C1-C2-C4,110.9
C3-C2-C4,109.8
C2-C4-C5,113.4
C4-C5-O6,126.1
C4-C5-O7,111.1
O6-C5-O7,122.7
C5-O7-C8,114.8
O7-C8-C9,110.3
C8-C9-N10,116.4
C8-C9-O11,119.4
N10-C9-O11,124.2

CC(C)CC(=O)OCCCl:

bond,length (Å)
C1-C2,1.523
C2-C3,1.522
C2-C4,1.534
C4-C5,1.500
C5=O6,1.205
C5-O7,1.350
O7-C8,1.428
C8-C9,1.509
C9-Cl10,1.784

angle,value (degrees)
C1-C2-C3,110.9
C1-C2-C4,111.1
C3-C2-C4,109.6
C2-C4-C5,111.8
C4-C5-O6,126.1
C4-C5-O7,110.8
O6-C5-O7,123.1
C5-O7-C8,115.6
O7-C8-C9,112.0
C8-C9-Cl10,111.3